**Enthalpies of isomers of C7H14SSi, calculated (isolated molecules, 298.15 K, ±0.8 kJ/mol)**

isomer                     relative enthalpy (kJ/mol)
C=C[C@@H](CC)S/C=C\[SiH3]  5.3
C=C[C@@H](CC)S/C=C/[SiH3]  0.0